Electron affinities of radicals (calculated, isolated molecules, 298.15 K, ±0.02 eV):

radical           anion              electron affinity (eV)
O=C([CH]B(O)O)NO  O=C([CH-]B(O)O)NO  2.671
[O]B(O)CC(=O)NO   O=C(CB([O-])O)NO   3.927
O=C(CB(O)O)[N]O   O=C(CB(O)O)[N-]O   2.824
[O]NC(=O)CB(O)O   O=C(CB(O)O)N[O-]   2.426
O=C([CH]C(F)F)NO  O=C([CH-]C(F)F)NO  2.892
O=C(CC(F)F)[N]O   O=C(CC(F)F)[N-]O   2.832
[O]NC(=O)CC(F)F   O=C(CC(F)F)N[O-]   2.079
O=C([CH]C1CC1)NO  O=C([CH-]C1CC1)NO  1.810
O=C(CC1CC1)[N]O   O=C(CC1CC1)[N-]O   2.453
[O]NC(=O)CC1CC1   O=C(CC1CC1)N[O-]   1.685